**Computed torsional profiles (isolated molecules, the rest relaxed at each angle, atoms numbered as in the SMILES, hydrogens last, from a machine-learned potential, ±0.4 kJ/mol)**

c1coc(C2CCCCC2)c1

O3-C4-C5-C6 angle (degrees)	energy (kJ/mol)
-165	0.4
-150	2.2
-135	4.0
-120	4.9
-105	4.4
-90	2.7
-75	0.7
-60	0.0
-45	1.3
-30	4.2
-15	6.9
0	8.2
15	6.9
30	4.2
45	1.3
60	0.0
75	0.7
90	2.7
105	4.4
120	4.9
135	4.0
150	2.2
165	0.4
180	0.1

O=c1ccoc(CO)c1

O5-C6-C7-O8 angle (degrees)	energy (kJ/mol)
-165	0.4
-150	3.1
-135	6.5
-120	8.5
-105	7.8
-90	4.8
-75	1.7
-60	0.2
-45	1.5
-30	5.1
-15	9.4
0	12.1
15	9.4
30	5.1
45	1.5
60	0.2
75	1.7
90	4.8
105	7.8
120	8.5
135	6.5
150	3.1
165	0.4
180	0.0

C=CC/C=C/C#N

C2-C3-C4-C5 angle (degrees)	energy (kJ/mol)
-165	8.2
-150	5.0
-135	2.1
-120	0.9
-105	1.6
-90	4.1
-75	7.8
-60	8.0
-45	5.2
-30	1.9
-15	0.0
0	0.6
15	0.0
30	1.9
45	5.2
60	8.0
75	7.8
90	4.1
105	1.6
120	0.9
135	2.1
150	5.0
165	8.2
180	9.9

C=CC[C@@H]1COC1=O

C2-C3-C4-C5 angle (degrees)	energy (kJ/mol)
-165	8.0
-150	13.0
-135	15.0
-120	12.4
-105	7.0
-90	2.1
-75	0.0
-60	2.1
-45	7.6
-30	13.5
-15	16.1
0	14.2
15	9.6
30	5.3
45	3.9
60	6.4
75	11.8
90	17.8
105	20.8
120	18.6
135	12.2
150	5.3
165	1.9
180	3.4

CS[C@@H](F)Cl

C1-S2-C3-F4 angle (degrees)	energy (kJ/mol)
-165	11.0
-150	15.5
-135	18.1
-120	16.7
-105	11.7
-90	5.8
-75	1.3
-60	0.0
-45	3.0
-30	9.5
-15	16.2
0	19.5
15	17.8
30	12.2
45	6.3
60	3.2
75	4.2
90	8.1
105	12.8
120	15.5
135	14.8
150	11.6
165	8.3
180	7.9

FC(F)(F)[C@@H]1C[C@@H]1C1CCC1

C6-C7-C8-C9 angle (degrees)	energy (kJ/mol)
-165	18.5
-150	17.8
-135	18.5
-120	17.4
-105	21.6
-90	27.3
-75	26.3
-60	20.6
-45	13.6
-30	8.8
-15	7.1
0	6.7
15	6.8
30	8.1
45	8.7
60	6.1
75	2.3
90	0.0
105	0.1
120	2.8
135	8.4
150	15.7
165	19.0
180	19.3